# Acidities, calculated (gas phase, 298.15 K, ±0.02 eV)

## C=CC(O)C(=O)OCNC(C)=O

| ion formed | atom | deprotonation enthalpy (eV) |
| --- | --- | --- |
| C=C[C-](O)C(=O)OCNC(C)=O | C | 14.977 |
| C=CC(O)C(=O)OC[N-]C(C)=O | N | 15.086 |
| C=CC([O-])C(=O)OCNC(C)=O | O | 15.724 |
| C=CC(O)C(=O)OCNC([CH2-])=O | C | 15.931 |

## CCOc1cc(S)c2ccccc2c1

| ion formed | atom | deprotonation enthalpy (eV) |
| --- | --- | --- |
| CCOc1cc([S-])c2ccccc2c1 | S | 14.555 |

## CC(C)(Br)CCN

| ion formed | atom | deprotonation enthalpy (eV) |
| --- | --- | --- |
| CC(C)(Br)CC[NH-] | N | 16.740 |